Heats of reaction (calculated, gas phase, 298.15 K, from a machine-learned potential, ±3 kJ/mol)

| reaction | reaction enthalpy (kJ/mol) |
| --- | --- |
| CC(=O)OCNS(=O)(=O)CC(=O)O + methane, C -> ethane, CC + O=COCNS(=O)(=O)CC(=O)O | 60.7 |
| CC(=O)OCNS(=O)(=O)CC(=O)O -> CC(=O)OCNS(C)(=O)=O + carbon dioxide, O=C=O | -34.5 |
| CC(=O)OCNS(=O)(=O)CC(=O)O + chlorine, ClCl -> CC(=O)OC(Cl)NS(=O)(=O)CC(=O)O + hydrogen chloride, Cl | -107.0 |
| CC(=O)OCNS(=O)(=O)CC(=O)O + methylamine, CN -> CNC(=O)CS(=O)(=O)NCOC(C)=O + water, O | -30.6 |